Effects of one substituent (calculated, gas phase, 298.15 K, from a machine-learned potential, ±2 kJ/mol)

Bond dissociation enthalpy:

substituent: molecule | product | bond dissociation enthalpy (kJ/mol)
carbamoyl: NC(=O)C(=O)CC(=O)CCO | NC(=O)[C]=O + [CH2]C(=O)CCO | 351.5
H: O=CCC(=O)CCO | [CH]=O + [CH2]C(=O)CCO | 317.5
difluoromethyl: O=C(CCO)CC(=O)C(F)F | [CH2]C(=O)CCO + O=[C]C(F)F | 331.8
hydroxy: O=C(O)CC(=O)CCO | O=[C]O + [CH2]C(=O)CCO | 355.4
methoxycarbonyl: COC(=O)C(=O)CC(=O)CCO | COC(=O)[C]=O + [CH2]C(=O)CCO | 331.5

Loss of water:

substituent: molecule | product | reaction enthalpy (kJ/mol)
H: CC(C)(C)C(C)(O)O | C=C(O)C(C)(C)C + O | 66.5
methylthio: CSCC(O)(O)C(C)(C)C | CSC=C(O)C(C)(C)C + O | 51.0
4-fluorophenyl: CC(C)(C)C(O)(O)Cc1ccc(F)cc1 | CC(C)(C)C(O)=Cc1ccc(F)cc1 + O | 56.0
4-aminophenyl: CC(C)(C)C(O)(O)Cc1ccc(N)cc1 | CC(C)(C)C(O)=Cc1ccc(N)cc1 + O | 55.6
4-pyridyl: CC(C)(C)C(O)(O)Cc1ccncc1 | CC(C)(C)C(O)=Cc1ccncc1 + O | 54.2